Computed enthalpies of isomers (isolated molecules, 298.15 K)

C11H9F3O (±3 kJ/mol):

isomer: relative enthalpy (kJ/mol)
FC(F)(F)OC#CCCc1ccccc1: 94.1
O=C[C@H](/C=C/C(F)F)c1ccc(F)cc1: 0.0
Cc1ccc(C#CCOC(F)(F)F)cc1: 29.9

C19H28N2O2S (±1.4 kJ/mol):

CS[C@H]1N[C@H]2CCCN[C@@H]2[C@H](CCO)[C@H]1CC(=O)c1ccccc1: 17.4
CS[C@H]1N[C@@H]2CCCN[C@H]2[C@H](CCO)[C@H]1CC(=O)c1ccccc1: 0.0
CS[C@H]1N[C@H]2CCCN[C@@H]2[C@H](CCO)[C@@H]1CC(=O)c1ccccc1: 36.4
CS[C@H]1N[C@H]2CCCN[C@@H]2[C@@H](CCO)[C@@H]1CC(=O)c1ccccc1: 2.5

C4H9NO2 (±0.7 kJ/mol):

C/[N+]([O-])=C/CCO: 0.0
C/[N+]([O-])=C\CCO: 28.1

C11H16OSi (±2 kJ/mol):

C[Si](C)(C)[C@H](C=O)c1ccccc1: 14.7
C[Si](C)(C)Cc1cccc(C=O)c1: 0.0

C9H14O2 (±0.9 kJ/mol):

C=C(O)CO/C=C/C1CCC1: 0.0
C=C(O)CO/C=C\C1CCC1: 3.0

C10H16O2S (±1 kJ/mol):

CC#C[C@@H]1CC[C@@H](S(C)(=O)=O)CC1: 1.3
CC#C[C@@H]1CC[C@H](S(C)(=O)=O)CC1: 0.0

C9H13NO (±0.9 kJ/mol):

CC#CC/C(=N/O)C1CCC1: 3.5
CC#CC/C(=N\O)C1CCC1: 0.0

C4H10O4Si (±1.7 kJ/mol):

CO[SiH2]OCC(=O)OC: 51.7
O=C(O)C[C@H](O)[C@@H](O)[SiH3]: 215.6
O=C(O)[SiH2]OCCCO: 129.2
CO[SiH2]OCCC(=O)O: 0.0
O=C(O)CO[SiH2]CCO: 104.7
COCCO[SiH2]C(=O)O: 169.4